Electron affinities of radicals (computed, gas phase, 298.15 K, from a machine-learned potential, ±2 kJ/mol)

{"radical": "C=NOC(=O)[CH]C1CC1", "anion": "C=NOC(=O)[CH-]C1CC1", "electron_affinity_kj_per_mol": 165}
{"radical": "[O]CC1CCCC(C2CC2)O1", "anion": "[O-]CC1CCCC(C2CC2)O1", "electron_affinity_kj_per_mol": 191}
{"radical": "C#Cc1cccc(C(=O)[CH]C)c1", "anion": "C#Cc1cccc(C(=O)[CH-]C)c1", "electron_affinity_kj_per_mol": 196}
{"radical": "[C]#Cc1cccc(C(=O)CC)c1", "anion": "[C-]#Cc1cccc(C(=O)CC)c1", "electron_affinity_kj_per_mol": 330}
{"radical": "[O]B(O)CC(Cl)c1ccccc1", "anion": "[O-]B(O)CC(Cl)c1ccccc1", "electron_affinity_kj_per_mol": 341}